## Computed enthalpies of isomers of C10H12O2Si (isolated molecules, 298.15 K, from a machine-learned potential, ±0.01 eV)

| isomer | relative enthalpy (eV) |
| --- | --- |
| O=C(/C=C\[C@@H](O)[SiH3])c1ccccc1 | 0.017 |
| O=C(/C=C/[C@@H](O)[SiH3])c1ccccc1 | 0.000 |